## Reaction enthalpies from bond strengths, computed (isolated molecules, 298.15 K, bond dissociation enthalpies in kJ/mol, ±2 kJ/mol)

NCc1nccc(S)n1 + chlorine (ClCl) → hydrogen chloride (Cl) + NCc1ncc(Cl)c(S)n1; broken H-C in NCc1nccc(S)n1 482, Cl-Cl in chlorine (ClCl) 242; formed H-Cl in hydrogen chloride (Cl) 431, C-Cl in NCc1ncc(Cl)c(S)n1 407; ΔH 724 - 838 = -114 kJ/mol

NCc1ncccn1 + chloromethane (CCl) → Cc1ncccn1 + NCCl; broken C-C in NCc1ncccn1 396, C-Cl in chloromethane (CCl) 350; formed C-C in Cc1ncccn1 429, C-Cl in NCCl 343; ΔH 746 - 772 = -26 kJ/mol